# Enthalpies of isomers, calculated (gas phase, 298.15 K)

## C15H15N5O2S2 (±1 kcal/mol)

| isomer | enthalpy above the lowest of these (kcal/mol) |
| --- | --- |
| CC(C)c1ccnc(Sc2nnc3ccnc(S(C)(=O)=O)c3n2)c1 | 0.0 |
| CSc1cc2c(ncc3cncc(S(=O)(=O)NC4CCC4)c32)nn1 | 12.1 |

## C5H4F4O (±0.2 kcal/mol)

| isomer | enthalpy above the lowest of these (kcal/mol) |
| --- | --- |
| O=C[C@H](F)/C=C\C(F)(F)F | 3.5 |
| O=C[C@H](F)/C=C/C(F)(F)F | 0.0 |